Enthalpies of homolysis, computed (gas phase, 298.15 K, ±0.6 kcal/mol)

COc1ccc(CC#Cc2ccco2)cc1:

bond: radicals formed, enthalpy of homolysis (kcal/mol)
C-O: [CH3] + [O]c1ccc(CC#Cc2ccco2)cc1, 63.7
C-O: C[O] + C(#Cc1ccco1)Cc1cc[c]cc1, 101.4
C-C: COc1cc[c]cc1 + [CH2]C#Cc1ccco1, 87.7
C-C: [CH2]c1ccc(OC)cc1 + [C]#Cc1ccco1, 103.9
C-C: [C]#CCc1ccc(OC)cc1 + [c]1ccco1, 147.0
C-H: [CH2]Oc1ccc(CC#Cc2ccco2)cc1 + [H], 97.6
C-H: COc1[c]cc(CC#Cc2ccco2)cc1 + [H], 112.6
C-H: COc1c[c]c(CC#Cc2ccco2)cc1 + [H], 111.9
C-H: COc1ccc([CH]C#Cc2ccco2)cc1 + [H], 75.6
C-H: COc1ccc(CC#Cc2[c]cco2)cc1 + [H], 120.4
C-H: COc1ccc(CC#Cc2c[c]co2)cc1 + [H], 119.9
C-H: COc1ccc(CC#Cc2cc[c]o2)cc1 + [H], 119.6

CP(C)C#CCN:

C-P: [CH3] + C[P]C#CCN, 70.1
C-P: C[P]C + [C]#CCN, 110.5
C-C: [C]#CP(C)C + [CH2]N, 107.7
C-N: [CH2]C#CP(C)C + [NH2], 71.9
C-H: [CH2]P(C)C#CCN + [H], 98.6
C-H: CP(C)C#C[CH]N + [H], 80.2
N-H: CP(C)C#CC[NH] + [H], 101.3

CP(C)C#CCc1ccc(C(F)(F)F)cc1:

C-P: [CH3] + C[P]C#CCc1ccc(C(F)(F)F)cc1, 70.4
C-P: C[P]C + [C]#CCc1ccc(C(F)(F)F)cc1, 111.7
C-C: [C]#CP(C)C + [CH2]c1ccc(C(F)(F)F)cc1, 103.1
C-C: [CH2]C#CP(C)C + FC(F)(F)c1cc[c]cc1, 90.0
C-C: CP(C)C#CCc1cc[c]cc1 + F[C](F)F, 111.0
C-F: CP(C)C#CCc1ccc([C](F)F)cc1 + [F], 120.2
C-H: [CH2]P(C)C#CCc1ccc(C(F)(F)F)cc1 + [H], 98.7
C-H: CP(C)C#C[CH]c1ccc(C(F)(F)F)cc1 + [H], 78.8
C-H: CP(C)C#CCc1[c]cc(C(F)(F)F)cc1 + [H], 113.1
C-H: CP(C)C#CCc1c[c]c(C(F)(F)F)cc1 + [H], 114.0

CP(C)CC#CC(N)=O:

C-P: [CH3] + C[P]CC#CC(N)=O, 75.7
C-P: C[P]C + [CH2]C#CC(N)=O, 63.8
C-C: [CH2]P(C)C + [C]#CC(N)=O, 122.4
C-C: [C]#CCP(C)C + N[C]=O, 117.6
C-N: CP(C)CC#C[C]=O + [NH2], 96.7
C-H: [CH2]P(C)CC#CC(N)=O + [H], 98.6
C-H: CP(C)[CH]C#CC(N)=O + [H], 86.2
N-H: CP(C)CC#CC([NH])=O + [H], 112.8

CP(C)CC#Cc1ccc(C(F)(F)F)cc1:

C-P: [CH3] + C[P]CC#Cc1ccc(C(F)(F)F)cc1, 75.7
C-P: C[P]C + [CH2]C#Cc1ccc(C(F)(F)F)cc1, 61.2
C-C: [CH2]P(C)C + [C]#Cc1ccc(C(F)(F)F)cc1, 120.8
C-C: [C]#CCP(C)C + FC(F)(F)c1cc[c]cc1, 138.6
C-C: CP(C)CC#Cc1cc[c]cc1 + F[C](F)F, 110.6
C-F: CP(C)CC#Cc1ccc([C](F)F)cc1 + [F], 117.6
C-H: [CH2]P(C)CC#Cc1ccc(C(F)(F)F)cc1 + [H], 98.3
C-H: CP(C)[CH]C#Cc1ccc(C(F)(F)F)cc1 + [H], 84.4
C-H: CP(C)CC#Cc1[c]cc(C(F)(F)F)cc1 + [H], 114.2
C-H: CP(C)CC#Cc1c[c]c(C(F)(F)F)cc1 + [H], 114.0

CS(=O)(=O)C#CCC(F)F:

C-S: [CH3] + O=[S](=O)C#CCC(F)F, 74.9
C-S: C[S](=O)=O + [C]#CCC(F)F, 96.3
C-C: [C]#CS(C)(=O)=O + [CH2]C(F)F, 127.3
C-C: [CH2]C#CS(C)(=O)=O + F[CH]F, 82.6
C-F: CS(=O)(=O)C#CC[CH]F + [F], 121.3
C-H: [CH2]S(=O)(=O)C#CCC(F)F + [H], 104.6
C-H: CS(=O)(=O)C#C[CH]C(F)F + [H], 92.1
C-H: CS(=O)(=O)C#CC[C](F)F + [H], 102.7